Calculated deprotonation enthalpies (isolated molecules, 298.15 K, machine-learned potential, ±0.5 kcal/mol):

C=Cc1cncc(CN)c1:

{"ion_formed": "C=Cc1cncc(C[NH-])c1", "atom": "N", "deprotonation_enthalpy_kcal_per_mol": 385.7}

N#CCC1CNC1=O:

{"ion_formed": "N#CCC1C[N-]C1=O", "atom": "N", "deprotonation_enthalpy_kcal_per_mol": 347.9}
{"ion_formed": "N#CC[C-]1CNC1=O", "atom": "C", "deprotonation_enthalpy_kcal_per_mol": 363.3}
{"ion_formed": "N#C[CH-]C1CNC1=O", "atom": "C", "deprotonation_enthalpy_kcal_per_mol": 364.2}

CC(=O)CN(C)C(=O)CBr:

{"ion_formed": "CC(=O)[CH-]N(C)C(=O)CBr", "atom": "C", "deprotonation_enthalpy_kcal_per_mol": 345.6}
{"ion_formed": "[CH2-]C(=O)CN(C)C(=O)CBr", "atom": "C", "deprotonation_enthalpy_kcal_per_mol": 351.2}
{"ion_formed": "CC(=O)CN(C)C(=O)[CH-]Br", "atom": "C", "deprotonation_enthalpy_kcal_per_mol": 357.8}

Cc1cnnc(N=C(C(N)=O)c2cc(C(F)(F)F)ccc2C=O)c1:

{"ion_formed": "Cc1cnnc(N=C(C([NH-])=O)c2cc(C(F)(F)F)ccc2C=O)c1", "atom": "N", "deprotonation_enthalpy_kcal_per_mol": 337.6}

CCc1ccc(O)nn1:

{"ion_formed": "CCc1ccc([O-])nn1", "atom": "O", "deprotonation_enthalpy_kcal_per_mol": 343.9}

COC1CCC(c2ccc(N)cc2)CC1:

{"ion_formed": "COC1CCC(c2ccc([NH-])cc2)CC1", "atom": "N", "deprotonation_enthalpy_kcal_per_mol": 366.0}

CC(=O)Nc1c[nH]c(C)n1:

{"ion_formed": "CC(=O)[N-]c1c[nH]c(C)n1", "atom": "N", "deprotonation_enthalpy_kcal_per_mol": 356.9}
{"ion_formed": "[CH2-]C(=O)Nc1c[nH]c(C)n1", "atom": "C", "deprotonation_enthalpy_kcal_per_mol": 375.0}

C=Cc1cc(C(=O)O)c(-c2ccccc2)o1:

{"ion_formed": "C=Cc1cc(C(=O)[O-])c(-c2ccccc2)o1", "atom": "O", "deprotonation_enthalpy_kcal_per_mol": 335.2}

CCOC(=O)c1cccc(CO)c1:

{"ion_formed": "CCOC(=O)c1cccc(C[O-])c1", "atom": "O", "deprotonation_enthalpy_kcal_per_mol": 364.9}

N#CCCC1CC1:

{"ion_formed": "N#C[CH-]CC1CC1", "atom": "C", "deprotonation_enthalpy_kcal_per_mol": 375.0}

CCN1CCC(SC)CC1=O:

{"ion_formed": "CCN1CCC(SC)[CH-]C1=O", "atom": "C", "deprotonation_enthalpy_kcal_per_mol": 366.7}

CC(=O)OC(NC(=O)c1ccccc1)C(=O)O:

{"ion_formed": "CC(=O)OC(NC(=O)c1ccccc1)C(=O)[O-]", "atom": "O", "deprotonation_enthalpy_kcal_per_mol": 327.8}
{"ion_formed": "CC(=O)OC([N-]C(=O)c1ccccc1)C(=O)O", "atom": "N", "deprotonation_enthalpy_kcal_per_mol": 327.9}
{"ion_formed": "[CH2-]C(=O)OC(NC(=O)c1ccccc1)C(=O)O", "atom": "C", "deprotonation_enthalpy_kcal_per_mol": 349.7}
{"ion_formed": "CC(=O)O[C-](NC(=O)c1ccccc1)C(=O)O", "atom": "C", "deprotonation_enthalpy_kcal_per_mol": 356.0}